Geometry, calculated (isolated molecules, Å, at the energy minimum)

CCc1cccc(/C=C/CCl)c1, C11H13Cl

Rotational constants (GHz): 1.471, 0.319, 0.276

25
CCc1cccc(/C=C/CCl)c1
H 0.0394 1.6161 2.0987
H 0.2534 -2.3778 -2.5544
C 0.0908 -1.4625 -1.9995
C 1.3468 -2.4862 -0.0696
C -0.3649 2.3842 1.4513
H -0.1686 -2.9398 1.4105
H -1.1229 4.3833 1.3864
C -0.5745 2.1562 0.1498
C -0.6774 3.6870 2.0900
H 0.8178 -0.0575 0.9833
H 2.0679 -2.0974 0.6505
Cl 0.8187 4.4678 2.7172
C 0.3926 -3.4528 0.6303
H 0.9364 -4.2791 1.0862
H -1.3698 1.5774 -2.3160
H -0.3247 -3.8646 -0.0789
H -1.3263 3.5748 2.9538
H 1.9148 -3.0221 -0.8313
C -0.8210 0.7603 -1.8658
C -0.3237 0.9027 -0.5691
H -0.9886 2.9611 -0.4498
C 0.6111 -1.3403 -0.7087
H -1.0080 -0.5158 -3.5789
C 0.3979 -0.1578 -0.0101
C -0.6176 -0.4171 -2.5757

CCc1cccc(/C=C/CO)c1, C11H14O

Rotational constants (GHz): 1.692, 0.415, 0.351

26
CCc1cccc(/C=C/CO)c1
C 0.6645 0.8786 1.7528
H -3.2226 1.9657 -0.4719
H -2.8992 0.2025 -2.1735
C -0.8126 -1.5196 -2.4149
C -1.0441 -0.4911 -1.3422
C -0.2875 0.6789 0.6541
H 2.3465 1.3338 3.6707
H -0.1872 -2.3210 -2.0198
H 1.5410 -0.7249 4.5343
C -1.4130 1.5014 0.5798
H 0.5353 1.7977 2.3171
C -0.1488 -0.9126 -3.6497
C -0.1169 -0.3081 -0.3230
H -1.7657 -1.9693 -2.6975
H -0.7701 -0.1227 -4.0708
O 2.4655 -0.6525 4.2881
C 1.6462 0.0484 2.1241
C -2.3505 1.3283 -0.4316
H 0.7609 -0.9416 -0.2971
H -1.5559 2.2729 1.3252
H 3.5993 0.3194 2.9509
C -2.1686 0.3372 -1.3860
C 2.5581 0.3383 3.2700
H 0.8140 -0.4740 -3.3900
H 1.7978 -0.8991 1.6197
H 0.0139 -1.6664 -4.4190

CCc1cccc(/C=C\Cc2ccccc2)c1, C17H18

Rotational constants (GHz): 0.721, 0.287, 0.228

35
CCc1cccc(/C=C\Cc2ccccc2)c1
C -2.2365 -0.4650 1.4650
H -2.5070 3.3892 1.0240
C -0.7343 -3.4511 -0.3392
H 2.1645 -4.7972 0.7883
C -1.6779 3.0188 0.4351
C -0.1750 1.2416 -0.1608
H 3.0386 1.6332 -0.1523
C 0.0192 3.3779 -1.2358
H 0.1956 0.2344 -0.0171
H 3.8434 1.6464 -1.7249
C -0.8074 -2.3149 0.4698
H 0.1615 -1.2223 2.0392
H 1.6426 0.4852 -1.8911
H 1.6402 1.9498 -2.8572
C -1.0474 3.8512 -0.4804
C 2.9797 2.0134 -1.1717
C 1.3385 -4.1061 0.6986
C -1.9591 -1.3479 0.2878
H -2.8573 -1.9328 0.0767
H 0.3651 -5.2135 -0.8641
H 2.0514 -2.7950 2.2393
C 1.2740 -2.9820 1.5116
H -1.5206 -3.6393 -1.0595
C 0.2074 -2.0929 1.3982
C 1.6746 1.5740 -1.8332
H 3.0400 3.1004 -1.1254
H -2.2996 1.3521 2.4669
H -2.7450 -0.9354 2.2992
C 0.3277 -4.3388 -0.2298
H -1.7723 -0.7359 -0.5968
C 0.4711 2.0680 -1.0772
H 0.5099 4.0298 -1.9477
C -1.9565 0.8409 1.5740
C -1.2620 1.6939 0.5950
H -1.3872 4.8701 -0.6045

CCc1cccc(/C=C/Cl)c1, C10H11Cl

Rotational constants (GHz): 1.788, 0.422, 0.352

22
CCc1cccc(/C=C/Cl)c1
C 0.2759 0.9722 -0.0636
C -0.3584 2.2531 0.4042
C -0.5507 -2.9156 1.7899
H -0.8708 -2.1107 2.4319
H -0.6334 2.1573 1.4553
C -1.5970 2.6072 -0.4172
C 0.0881 -2.7503 0.6312
H 0.3687 3.0633 0.3377
C 1.7369 -0.2150 -1.5803
C 1.3568 -1.4243 -1.0107
H -2.3367 1.8096 -0.3570
H 1.4998 1.9173 -1.5536
H -2.0550 3.5276 -0.0573
C -0.0947 -0.2442 0.4975
H -1.3381 2.7411 -1.4669
H 1.7756 -2.3522 -1.3768
H 2.4515 -0.2035 -2.3911
Cl -0.9295 -4.4774 2.4134
H 0.3930 -3.6332 0.0827
C 1.2025 0.9763 -1.1089
H -0.8262 -0.2447 1.2960
C 0.4420 -1.4541 0.0437

CCc1cccc(/C=C\Cl)c1, C10H11Cl

Rotational constants (GHz): 1.274, 0.673, 0.459

22
CCc1cccc(/C=C\Cl)c1
H -2.8795 -1.8536 -1.2857
H -2.4945 -1.4731 -3.5531
C 0.3512 0.6278 0.7966
H -0.7992 -1.7919 2.8818
H 0.7399 0.1439 2.8495
C -2.0054 -1.2540 -1.5152
C -1.3787 -1.5623 0.8332
C -0.3603 0.2687 -0.3468
H 1.4932 2.1460 1.7636
H -2.0576 -2.4047 0.8499
C 0.1939 -0.1290 1.9556
C 2.6255 1.4147 0.0804
H 3.1187 0.6126 0.6285
C -1.2222 -0.8313 -0.3511
C 1.3047 1.7904 0.7499
Cl -0.4907 -0.2336 -3.5550
H -0.2506 0.8674 -1.2384
H 3.3004 2.2686 0.0381
C -1.8120 -1.0677 -2.8237
C -0.6715 -1.2178 1.9747
H 0.8426 2.6146 0.2041
H 2.4521 1.0644 -0.9370

CCc1cccc(/C=C\OC(C)=O)c1, C12H14O2

Rotational constants (GHz): 1.068, 0.376, 0.286

28
CCc1cccc(/C=C\OC(C)=O)c1
C 0.9165 -1.6440 -2.1361
O 1.2011 4.5425 -0.6610
C 0.3093 -2.8267 -1.7370
H -0.3034 0.4115 0.2611
H 1.5574 -1.6339 -3.0078
H 2.0108 0.6077 -2.7851
C -0.7951 -2.2295 2.5575
C 0.5885 3.7084 -0.0568
C 1.3357 2.0106 -1.4804
H -0.9907 -3.7647 -0.3097
H 1.8821 2.8151 -1.9455
H -1.2936 3.6376 0.9245
O 0.5823 2.3834 -0.3879
H 0.4773 -3.7345 -2.2996
H -1.4106 -2.2385 3.4564
H -0.2406 4.9883 1.4136
C 1.3768 0.7496 -1.9194
H -1.9444 -0.6976 1.5694
C -0.7363 -1.6735 0.1098
H -2.4554 -2.3317 1.1896
H -0.4457 -3.2450 2.3729
C -0.5148 -2.8427 -0.6192
C -0.1263 -0.4923 -0.3015
H 0.0832 3.3269 1.9726
H 0.0795 -1.6075 2.7456
C -0.2715 3.9388 1.1458
C 0.7071 -0.4552 -1.4282
C -1.5789 -1.7031 1.3563